**Conformers, computed (isolated molecules, atoms numbered as in the SMILES, hydrogens last, from a machine-learned potential, ±0.1 kcal/mol)**

CC(C)(C)[C@H]1CC[C@H]2NCO[C@H]2[C@H](C(F)(F)F)C1:

conformer: shape | ΔE (kcal/mol)
1: C1-C2-C5-C6 46°; C12-C13-C14-F15 -174° | 0.00
2: C1-C2-C5-C6 -173°; C12-C13-C14-F15 74° | 1.18
3: C1-C2-C5-C6 -175°; C12-C13-C14-F15 -49° | 2.53
4: C1-C2-C5-C6 169°; C12-C13-C14-F15 -54° | 2.75

CC(C)(C)[C@H]1CC[C@H]2NCO[C@H]2[C@@H](C(F)(F)F)C1:

1: C1-C2-C5-C6 -179°; C12-C13-C14-F15 -170° | 0.00
2: C1-C2-C5-C6 -175°; C12-C13-C14-F15 73° | 0.94
3: C1-C2-C5-C6 -174°; C12-C13-C14-F15 -167° | 2.16
4: C1-C2-C5-C6 -73°; C12-C13-C14-F15 172° | 3.36
5: C1-C2-C5-C6 47°; C12-C13-C14-F15 -162° | 4.74

CC(C)(C)[C@H]1CC[C@H]2NCO[C@@H]2[C@H](C(F)(F)F)C1:

1: C1-C2-C5-C6 -179°; C12-C13-C14-F15 165° | 0.00
2: C1-C2-C5-C6 48°; C12-C13-C14-F15 -165° | 3.53
3: C1-C2-C5-C6 55°; C12-C13-C14-F15 -51° | 3.89
4: C1-C2-C5-C6 174°; C12-C13-C14-F15 166° | 3.98
5: C1-C2-C5-C6 177°; C12-C13-C14-F15 -170° | 4.49

CC(C)(C)[C@H]1CC[C@@H]2NCO[C@H]2[C@H](C(F)(F)F)C1:

1: C1-C2-C5-C6 55°; C12-C13-C14-F15 -65° | 0.00
2: C1-C2-C5-C6 -68°; C12-C13-C14-F15 54° | 3.20
3: C1-C2-C5-C6 -54°; C12-C13-C14-F15 -171° | 4.31
4: C1-C2-C5-C6 -76°; C12-C13-C14-F15 -174° | 4.78
5: C1-C2-C5-C6 48°; C12-C13-C14-F15 -169° | 6.68

CC(C)(C)[C@H]1CC[C@H]2S[C@H](Nc3ccoc3)C[C@H]2N1:

1: C1-C2-C5-C6 52°; S9-C10-N11-C12 -56°; C10-N11-C12-C13 -180°; C2 on C5 equatorial; S9 on C8 axial; C17 on C18 equatorial | 0.00
2: C1-C2-C5-C6 -68°; S9-C10-N11-C12 159°; C10-N11-C12-C13 -167°; C2 on C5 equatorial; S9 on C8 axial; C17 on C18 equatorial | 0.19
3: C1-C2-C5-C6 65°; S9-C10-N11-C12 175°; C10-N11-C12-C13 -52°; C2 on C5 equatorial; S9 on C8 axial; C17 on C18 equatorial | 0.46
4: C1-C2-C5-C6 63°; S9-C10-N11-C12 152°; C10-N11-C12-C13 -167°; C2 on C5 equatorial; S9 on C8 axial; C17 on C18 equatorial | 0.56
5: C1-C2-C5-C6 -58°; S9-C10-N11-C12 -81°; C10-N11-C12-C13 60°; C2 on C5 equatorial; S9 on C8 axial; C17 on C18 equatorial | 1.41

CC(C)(C)[C@H]1CC[C@H]2S[C@H](Nc3ccoc3)C[C@@H]2N1:

1: C1-C2-C5-C6 76°; S9-C10-N11-C12 63°; C10-N11-C12-C13 47°; C2 on C5 axial; S9 on C8 equatorial; C17 on C18 equatorial | 0.00
2: C1-C2-C5-C6 -57°; S9-C10-N11-C12 67°; C10-N11-C12-C13 61° | 0.17
3: C1-C2-C5-C6 -48°; S9-C10-N11-C12 164°; C10-N11-C12-C13 -168°; C2 on C5 axial; S9 on C8 equatorial; C17 on C18 equatorial | 1.16
4: C1-C2-C5-C6 77°; S9-C10-N11-C12 159°; C10-N11-C12-C13 -167°; C2 on C5 axial; S9 on C8 equatorial; C17 on C18 equatorial | 1.41
5: C1-C2-C5-C6 -176°; S9-C10-N11-C12 158°; C10-N11-C12-C13 -166° | 1.45